## Calculated conformers (isolated molecules, atoms numbered as in the SMILES, hydrogens last, ±0.1 kcal/mol)

### CCC(=C=O)CF

| conformer | shape | ΔE (kcal/mol) |
| --- | --- | --- |
| 1 | C1-C2-C3-C4 2°; C2-C3-C6-F7 -70° | 0.00 |
| 2 | C1-C2-C3-C4 -115°; C2-C3-C6-F7 69° | 0.25 |
| 3 | C1-C2-C3-C4 3°; C2-C3-C6-F7 -178° | 3.15 |

### CCC(=C=O)COC(F)(F)F

| conformer | shape | ΔE (kcal/mol) |
| --- | --- | --- |
| 1 | C1-C2-C3-C4 2°; C2-C3-C6-O7 -70°; C3-C6-O7-C8 170°; C6-O7-C8-F9 57° | 0.00 |
| 2 | C1-C2-C3-C4 -119°; C2-C3-C6-O7 68°; C3-C6-O7-C8 -164°; C6-O7-C8-F9 64° | 0.13 |
| 3 | C1-C2-C3-C4 112°; C2-C3-C6-O7 80°; C3-C6-O7-C8 -169°; C6-O7-C8-F9 -57° | 0.45 |